Computed positions (Å) and forces (eV/Å, ±0.009), distorted molecules. Atoms in the order of the SMILES, hydrogens last

# CN(C=O)C[S@](C)=O

Energy above the relaxed shape: 6.787 eV

17
positions, forces
C 0.480 1.666 1.204 -8.655 -2.132 -7.033
N 0.526 0.686 -0.140 -2.666 5.589 5.732
C -0.133 1.366 -1.115 3.373 -11.116 -7.065
O -0.082 0.579 -2.308 -1.046 4.497 4.821
C 0.998 -0.676 0.096 9.131 7.371 -6.534
S 0.183 -1.900 0.677 -1.027 -5.902 -5.014
C -1.141 -1.757 -0.511 -6.306 1.258 5.436
O -0.229 -1.353 1.855 -3.471 2.170 8.715
H -0.169 2.501 0.883 0.777 -0.295 0.457
H 1.338 1.860 1.410 10.262 2.884 1.944
H 0.083 1.205 1.992 -2.016 -2.229 2.740
H -0.591 2.273 -1.173 -0.838 2.514 0.764
H 1.412 -0.742 -0.957 -0.587 -1.530 0.538
H 2.139 -0.432 0.557 -3.211 -1.200 -0.195
H -1.997 -2.495 -0.318 1.651 0.273 0.263
H -0.992 -1.826 -1.457 2.052 -0.542 -6.014
H -1.893 -0.791 -0.454 2.576 -1.609 0.446

# O=C(Br)CC(=O)[C@H]1CO1

Energy above the relaxed shape: 10.696 eV

14
positions, forces
O 1.795 -0.453 1.719 -2.328 0.263 2.091
C 1.780 0.138 0.729 3.766 -0.577 -3.701
Br 3.595 -0.209 -0.175 0.503 0.388 -0.613
C 0.991 0.892 -0.314 -3.510 2.458 5.261
C -0.455 0.720 0.515 4.909 16.803 -0.508
O -0.974 1.974 1.007 2.357 -5.884 -1.738
C -1.206 -0.245 0.624 18.738 -1.199 -22.844
C -1.513 -1.166 -1.034 1.382 -1.796 6.622
O -0.311 -1.651 -0.039 -4.553 2.899 -1.660
H 0.771 0.407 -1.205 0.838 -0.993 -1.639
H 1.237 2.078 -0.358 -0.554 -3.190 0.133
H -1.751 -0.504 1.072 -23.896 -11.104 20.163
H -1.179 -0.568 -1.843 -0.031 0.122 -0.761
H -2.481 -1.843 -0.876 2.380 1.810 -0.802

# C=C[C@H](N)C[C@H](C=C)[S@@](C)=O

Energy above the relaxed shape: 8.821 eV

26
positions, forces
C -2.321 -1.991 -2.616 -1.000 4.850 -0.423
C -2.062 -0.694 -1.926 2.114 -20.405 2.998
C -1.242 -0.600 -0.759 -6.478 -7.773 6.821
N -2.234 -0.045 0.228 6.853 3.402 3.076
C -0.081 0.087 -0.872 7.110 -1.482 -3.589
C 0.694 0.569 0.270 9.455 -7.541 -7.446
C 1.975 1.224 -0.111 -1.050 1.214 1.216
C 2.304 2.483 0.099 3.769 -2.092 -2.648
S 1.016 -0.905 1.406 -0.257 -0.538 1.679
C 1.889 0.078 2.789 -4.952 -1.542 3.418
O -0.317 -1.425 1.996 2.193 1.388 -0.699
H -2.856 -2.117 -3.635 0.772 1.278 1.612
H -2.261 -2.987 -2.283 0.908 -0.702 1.484
H -2.184 0.039 -2.332 -2.998 14.509 -8.412
H -1.040 -1.736 -0.109 -0.230 2.572 -2.784
H -3.109 -0.330 0.258 -4.634 -2.175 -0.709
H -1.841 -0.176 1.235 -0.871 0.227 -2.379
H -0.291 0.745 -1.646 0.516 2.542 -1.099
H 0.736 -0.702 -1.479 -2.205 1.931 1.315
H 0.147 0.974 0.787 -9.593 8.852 9.713
H 2.711 0.743 -0.563 2.539 -3.249 -2.176
H 3.080 3.147 -0.261 0.524 -0.950 -0.053
H 1.581 2.923 0.479 -6.248 4.944 3.882
H 2.037 -0.593 3.754 -0.311 0.940 -2.381
H 2.732 0.564 2.570 3.540 1.276 -1.522
H 1.208 0.929 3.184 0.532 -1.477 -0.892

# CC(=O)O/C=C/[C@H]1C[C@@H]1CN

Energy above the relaxed shape: 3.563 eV

24
positions, forces
C 4.238 -0.824 -2.249 1.363 -5.493 4.519
C 3.202 -0.002 -1.824 -5.527 8.162 -1.169
O 2.965 1.221 -2.331 1.314 -6.201 2.757
O 2.330 -0.534 -0.869 2.134 0.407 -1.720
C 1.279 0.242 -0.445 2.484 -2.080 -0.946
C 0.502 -0.256 0.422 -3.760 -0.733 3.686
C -0.684 0.456 0.974 -1.496 2.158 3.272
C -1.425 1.643 0.249 2.421 -6.779 -2.214
C -2.092 0.278 0.455 2.562 -1.971 -3.522
C -3.225 0.032 1.310 0.212 5.655 4.068
N -3.485 -1.112 2.078 2.321 -1.684 1.031
H 3.852 -1.872 -2.532 0.726 1.654 0.328
H 4.880 -0.998 -1.203 -1.442 0.065 -2.516
H 4.907 -0.423 -2.881 1.753 1.451 -2.466
H 1.120 1.149 -0.813 -0.003 3.548 -1.870
H 0.589 -1.198 0.907 0.655 -0.834 -0.152
H -0.763 0.620 2.212 0.690 -0.613 -3.318
H -1.711 2.445 0.684 -2.005 4.840 3.581
H -0.978 1.879 -0.687 -0.117 -0.254 -0.912
H -2.089 -0.425 -0.466 0.013 1.371 1.157
H -4.060 0.458 0.843 -1.833 -0.292 -0.934
H -3.127 0.913 2.133 0.022 -1.500 -1.323
H -2.555 -1.453 2.511 -1.951 0.778 -0.780
H -3.683 -1.795 1.395 -0.538 -1.658 -0.558

# CC(C)(C)[C@H]1CN1C(=O)O

Energy above the relaxed shape: 0.282 eV

23
positions, forces
C -0.390 0.103 1.844 2.837 3.785 -0.412
C -0.845 -0.115 0.439 -0.590 -0.681 -0.416
C -1.766 -1.332 0.474 -0.192 -0.154 -0.390
C -1.601 1.095 -0.100 0.018 0.010 0.119
C 0.347 -0.462 -0.429 0.014 0.027 0.106
C 0.469 -0.155 -1.883 -0.014 0.016 0.013
N 1.203 0.622 -0.898 0.020 -0.003 0.004
C 2.579 0.485 -0.845 0.012 0.019 0.032
O 3.321 0.412 -1.791 -0.005 -0.005 -0.013
O 3.006 0.505 0.435 -0.023 -0.003 -0.021
H 0.235 -0.658 2.242 0.224 -0.996 0.320
H 0.342 1.053 1.823 -1.397 -1.830 0.101
H -1.152 0.401 2.518 -0.925 -0.120 0.559
H -2.117 -1.585 -0.527 -0.055 -0.065 -0.019
H -2.637 -1.130 1.098 0.013 0.011 -0.001
H -1.252 -2.203 0.886 0.006 0.017 -0.009
H -2.379 1.384 0.607 0.006 -0.002 -0.010
H -2.084 0.874 -1.052 0.017 -0.020 0.021
H -0.930 1.941 -0.237 0.014 0.018 0.006
H 0.880 -1.351 -0.105 0.006 -0.013 0.008
H 1.052 -0.827 -2.498 -0.005 -0.005 0.000
H -0.315 0.389 -2.388 0.004 -0.004 0.000
H 3.967 0.465 0.387 0.016 -0.005 0.000

# C=C(C)/C=C\C=C\S

Energy above the relaxed shape: 2.516 eV

18
positions, forces
C -2.851 1.295 0.408 4.376 -8.014 0.021
C -1.578 0.476 0.198 -2.719 7.407 -0.029
C -1.510 -0.933 0.284 1.091 0.267 6.459
C -0.385 1.343 -0.142 0.121 -0.685 1.086
C 0.964 0.944 -0.276 -3.317 4.412 -0.589
C 1.523 -0.272 -0.209 3.706 -4.194 0.072
C 2.925 -0.413 -0.433 -6.170 -4.137 1.678
S 3.709 -1.960 -0.408 2.765 1.444 -0.763
H -3.771 0.745 0.586 0.112 0.351 0.059
H -2.799 2.235 0.126 -0.044 4.408 -0.900
H -0.786 -1.226 1.179 -1.097 0.472 -1.778
H -1.157 -1.320 -0.539 1.560 -2.483 -4.274
H -2.421 -1.275 0.637 -1.901 -1.177 0.027
H -0.594 2.442 -0.045 0.304 -1.224 -0.551
H 1.653 1.745 -0.574 -0.290 -0.048 0.337
H 0.932 -1.162 0.061 0.525 0.538 -0.241
H 3.370 0.427 -0.682 2.911 3.464 -1.178
H 2.790 -2.773 -0.073 -1.932 -0.800 0.567

# Nc1ccc(/C=N/OC(=O)CBr)cc1

Energy above the relaxed shape: 10.223 eV

23
positions, forces
N 3.784 -0.091 2.529 1.648 -4.588 1.263
C 2.697 -0.421 1.740 -0.465 7.604 -0.984
C 2.334 -1.614 1.179 5.181 -1.859 3.761
C 1.236 -1.876 0.624 -8.931 2.518 -6.388
C 0.167 -0.682 -0.042 13.949 0.964 9.787
C -0.924 -0.926 -0.598 -9.784 -3.075 -8.515
N -1.626 0.059 -1.240 2.763 -0.209 2.999
O -2.639 -0.385 -1.979 -1.471 -3.218 -0.661
C -3.577 0.509 -2.314 2.296 1.737 -1.037
O -4.496 0.260 -3.012 -1.174 -1.045 -0.167
C -3.160 1.895 -1.984 -0.269 4.847 -4.204
Br -3.836 2.317 -0.353 -0.584 0.619 3.230
C 0.707 0.553 0.522 5.912 -7.344 1.214
C 1.997 0.766 1.259 -5.233 -27.589 -12.633
H 4.220 -1.135 2.828 -0.828 4.525 -0.135
H 3.922 0.835 3.065 -0.560 -2.726 -1.251
H 2.915 -2.488 1.479 0.234 0.028 -0.076
H 0.878 -2.765 0.197 0.257 -1.628 0.099
H -1.144 -2.051 -1.010 0.137 2.506 1.420
H -3.890 2.693 -2.671 2.278 -2.677 1.310
H -2.053 2.303 -2.148 -2.432 -1.593 0.527
H 0.130 1.240 0.293 -4.782 7.408 -1.578
H 2.021 1.465 1.603 1.860 24.794 12.020

# COc1ccc(-n2ccnn2)cc1

Energy above the relaxed shape: 0.524 eV

22
positions, forces
C -0.491 2.952 2.857 0.937 -1.841 0.338
O 0.135 2.871 1.576 -0.405 1.016 1.228
C 0.057 1.702 0.967 0.555 -2.357 -2.208
C -0.561 0.513 1.451 0.975 2.067 -0.864
C -0.564 -0.625 0.703 0.582 -1.852 -1.652
C 0.091 -0.662 -0.562 -0.993 -0.903 0.037
N 0.041 -1.898 -1.356 -0.233 3.354 3.794
C 0.572 -2.119 -2.528 1.470 1.557 -2.370
C 0.301 -3.409 -2.776 -0.515 -1.949 -0.538
N -0.384 -3.884 -1.706 -0.133 -2.350 -0.434
N -0.512 -2.984 -0.812 -0.168 0.600 -0.247
C 0.672 0.481 -1.094 -0.370 -0.239 1.743
C 0.694 1.626 -0.313 -0.398 1.071 0.626
H -0.326 3.916 3.240 0.191 1.216 0.219
H -0.035 2.214 3.570 -0.213 0.569 -0.637
H -1.539 2.728 2.818 -0.636 0.017 -0.281
H -1.026 0.527 2.379 -0.778 -0.100 1.462
H -1.026 -1.563 1.060 0.285 0.793 -0.198
H 1.083 -1.340 -3.115 -0.451 -0.718 0.529
H 0.488 -4.078 -3.608 0.089 0.474 0.162
H 1.165 0.468 -2.021 0.452 0.064 -1.039
H 1.163 2.538 -0.712 -0.246 -0.488 0.329